## Reaction enthalpies from bond strengths (calculated, gas phase, 298.15 K, bond dissociation enthalpies in kcal/mol, ±0.6 kcal/mol)

FCN=CCCc1ccccc1 + hydrogen fluoride, F -> FCF + N=CCCc1ccccc1: ΔH 7.8 kcal/mol
  broken: C-N in FCN=CCCc1ccccc1 81.2, F-H in hydrogen fluoride, F 136.3
  formed: C-F in FCF 119.6, N-H in N=CCCc1ccccc1 90.1